**Calculated torsional profiles (gas phase, the rest relaxed at each angle, atoms numbered as in the SMILES, hydrogens last, machine-learned potential, ±0.004 eV)**

**C=C(C)[C@@H]1COC1=O**

C1-C2-C4-C5 angle (degrees)  torsional energy (eV)
0                            0.015
30                           0.074
60                           0.084
90                           0.024
120                          0.016
150                          0.097
180                          0.101
210                          0.023
240                          0.000
270                          0.060
300                          0.092
330                          0.014

**O=C=CCO**

C2-C3-C4-O5 angle (degrees)  torsional energy (eV)
0                            0.051
30                           0.062
60                           0.060
90                           0.010
120                          0.009
150                          0.078
180                          0.145
210                          0.078
240                          0.009
270                          0.010
300                          0.060
330                          0.062

**O=C(O)[C@@H]1COCO1**

O1-C2-C4-C5 angle (degrees)  torsional energy (eV)
0                            0.194
30                           0.262
60                           0.277
90                           0.274
120                          0.315
150                          0.424
180                          0.490
210                          0.405
240                          0.213
270                          0.049
300                          0.000
330                          0.061

**COc1ccc(/C=C/C#N)cc1**

C5-C6-C7-C8 angle (degrees)  torsional energy (eV)
0                            0.010
30                           0.032
60                           0.130
90                           0.214
120                          0.133
150                          0.027
180                          0.000
210                          0.027
240                          0.133
270                          0.214
300                          0.130
330                          0.032